Calculated conformers of N#C[C@H]1[C@@H](O)[C@H](CCO)CCN1/C=N/c1sncc1C=O (isolated molecules, atoms numbered as in the SMILES, hydrogens last, ±0.4 kJ/mol)

{"conformer": "1", "shape": "C3-C4-O5-H24 -177°; C4-C6-C7-C8 69°; C6-C7-C8-O9 -81°; C7-C8-O9-H30 -177°; C11-N12-C13-N14 -5°; hydrogen bond O5-H···O9 1.76 Å", "delta_e_kj_per_mol": 0.00}
{"conformer": "2", "shape": "C3-C4-O5-H24 68°; C4-C6-C7-C8 -42°; C6-C7-C8-O9 -57°; C7-C8-O9-H30 -178°; C11-N12-C13-N14 -159°", "delta_e_kj_per_mol": 7.82}
{"conformer": "3", "shape": "C3-C4-O5-H24 -65°; C4-C6-C7-C8 -60°; C6-C7-C8-O9 66°; C7-C8-O9-H30 45°; C11-N12-C13-N14 169°", "delta_e_kj_per_mol": 13.28}
{"conformer": "4", "shape": "C3-C4-O5-H24 -66°; C4-C6-C7-C8 171°; C6-C7-C8-O9 73°; C7-C8-O9-H30 71°; C11-N12-C13-N14 -173°", "delta_e_kj_per_mol": 13.53}
{"conformer": "5", "shape": "C3-C4-O5-H24 -164°; C4-C6-C7-C8 174°; C6-C7-C8-O9 77°; C7-C8-O9-H30 175°; C11-N12-C13-N14 171°", "delta_e_kj_per_mol": 15.28}